One bond to hydrogen stretched or pressed: computed positions (Å) and forces (kcal/mol/Å, ±0.2); atoms in the order of the SMILES, hydrogens last

molecule,bond,relaxed length (Å),length (Å),"force on H, away from its neighbour (kcal/mol/Å)",energy above the relaxed shape (kcal/mol)
N[C@@H]1C(=O)NC(=O)[C@H]1c1ccc([N+](=O)[O-])cc1,N1–H19,1.009,0.888,185.5,9.8

**N[C@@H]1C(=O)NC(=O)[C@H]1c1ccc([N+](=O)[O-])cc1**

atom,x (Å),y (Å),z (Å),Fx (kcal/mol/Å),Fy (kcal/mol/Å),Fz (kcal/mol/Å)
N1,-2.676,-1.337,-0.491,-89.2,59.5,145.4
C2,-1.780,-1.058,0.609,-3.0,0.8,1.2
C3,-2.532,-1.112,1.931,0.4,-0.1,-0.4
O4,-3.393,-1.896,2.235,0.3,0.4,-0.1
N5,-2.023,-0.106,2.727,-0.3,-0.1,0.2
C6,-1.153,0.753,2.069,-0.4,-0.7,0.0
O7,-0.544,1.649,2.588,0.5,0.6,0.3
C8,-1.174,0.355,0.597,-0.1,0.1,0.0
C9,0.141,0.474,-0.112,0.7,0.2,-0.2
C10,0.176,0.919,-1.433,0.1,-0.1,0.0
C11,1.373,0.973,-2.135,0.1,-0.2,0.7
C12,2.532,0.577,-1.489,-0.2,0.1,-0.3
N13,3.804,0.629,-2.221,0.8,-0.1,-0.1
O14,3.775,1.014,-3.380,-0.3,0.0,0.2
O15,4.814,0.281,-1.626,-0.5,0.1,-0.1
C16,2.535,0.137,-0.174,0.4,0.1,-0.1
C17,1.331,0.089,0.510,-0.5,-0.1,0.4
H18,-3.342,-2.044,-0.201,-1.2,2.7,1.9
H19,-2.231,-1.656,-1.190,92.7,-63.5,-147.7
H20,-0.962,-1.784,0.711,-0.1,-0.1,-0.7
H21,-2.289,0.021,3.691,0.1,0.1,0.0
H22,-1.908,1.009,0.121,-0.2,0.1,0.0
H23,-0.741,1.228,-1.916,0.0,0.0,0.0
H24,1.419,1.315,-3.156,0.1,0.0,-0.3
H25,3.465,-0.151,0.290,-0.1,0.0,0.1
H26,1.323,-0.235,1.543,0.0,0.0,-0.3